Conformers (calculated, gas phase, atoms numbered as in the SMILES, hydrogens last, ±0.4 kJ/mol):

C=C[C@H](C)CCO

| conformer | shape | ΔE (kJ/mol) |
| --- | --- | --- |
| 1 | C1-C2-C3-C4 -118°; C2-C3-C5-C6 -63°; C3-C5-C6-O7 75°; C5-C6-O7-H19 -63° | 0.00 |
| 2 | C1-C2-C3-C4 -117°; C2-C3-C5-C6 -63°; C3-C5-C6-O7 -177°; C5-C6-O7-H19 -178° | 4.08 |
| 3 | C1-C2-C3-C4 -118°; C2-C3-C5-C6 -63°; C3-C5-C6-O7 -175°; C5-C6-O7-H19 -63° | 5.00 |
| 4 | C1-C2-C3-C4 -120°; C2-C3-C5-C6 -178°; C3-C5-C6-O7 58°; C5-C6-O7-H19 178° | 5.09 |
| 5 | C1-C2-C3-C4 3°; C2-C3-C5-C6 -174°; C3-C5-C6-O7 58°; C5-C6-O7-H19 179° | 5.31 |

OB(O)[C@]12N[C@H]3OCCC[C@H]3[C@H]1CCCO2

| conformer | shape | ΔE (kJ/mol) |
| --- | --- | --- |
| 1 | H17-O1-B2-O3 178°; O1-B2-O3-H18 1°; O1-B2-C4-N5 -83° | 0.00 |
| 2 | H17-O1-B2-O3 178°; O1-B2-O3-H18 -1°; O1-B2-C4-N5 52°; B2 on C4 axial; N5 on C4 equatorial; C11 on C12 axial; N5 on C6 axial; C12 on C11 equatorial | 10.66 |
| 3 | H17-O1-B2-O3 3°; O1-B2-O3-H18 -1°; O1-B2-C4-N5 -25°; B2 on C4 axial; N5 on C4 equatorial; C11 on C12 axial; N5 on C6 axial; C12 on C11 equatorial | 16.33 |
| 4 | H17-O1-B2-O3 0°; O1-B2-O3-H18 1°; O1-B2-C4-N5 -65°; B2 on C4 axial; N5 on C4 equatorial; C11 on C12 axial; N5 on C6 axial; C12 on C11 equatorial | 18.28 |
| 5 | H17-O1-B2-O3 -3°; O1-B2-O3-H18 5°; O1-B2-C4-N5 159° | 42.45 |

OB(O)[C@]12N[C@H]3OCCC[C@@H]3[C@H]1CCCO2

| conformer | shape | ΔE (kJ/mol) |
| --- | --- | --- |
| 1 | H17-O1-B2-O3 0°; O1-B2-O3-H18 -177°; O1-B2-C4-N5 50°; hydrogen bond O3-H···O16 2.07 Å | 0.00 |
| 2 | H17-O1-B2-O3 179°; O1-B2-O3-H18 -177°; O1-B2-C4-N5 49°; hydrogen bond O3-H···O16 2.07 Å | 12.60 |
| 3 | H17-O1-B2-O3 3°; O1-B2-O3-H18 -2°; O1-B2-C4-N5 -16°; B2 on C4 axial; N5 on C4 equatorial; C11 on C12 axial; N5 on C6 equatorial; C12 on C11 equatorial; hydrogen bond N5-H···O1 2.28 Å | 31.22 |
| 4 | H17-O1-B2-O3 0°; O1-B2-O3-H18 1°; O1-B2-C4-N5 -73° | 45.14 |

OB(O)[C@]12N[C@@H]3OCCC[C@H]3[C@H]1CCCO2

| conformer | shape | ΔE (kJ/mol) |
| --- | --- | --- |
| 1 | H17-O1-B2-O3 -178°; O1-B2-O3-H18 0°; O1-B2-C4-N5 -127°; B2 on C4 equatorial; N5 on C4 axial; C11 on C12 equatorial; N5 on C6 equatorial; C12 on C11 equatorial; hydrogen bond O1-H···O16 2.02 Å | 0.00 |
| 2 | H17-O1-B2-O3 -176°; O1-B2-O3-H18 0°; O1-B2-C4-N5 -132°; hydrogen bond O1-H···O16 2.09 Å | 9.46 |
| 3 | H17-O1-B2-O3 180°; O1-B2-O3-H18 1°; O1-B2-C4-N5 -90°; hydrogen bond O1-H···O16 2.24 Å | 17.39 |
| 4 | H17-O1-B2-O3 -180°; O1-B2-O3-H18 0°; O1-B2-C4-N5 -119°; hydrogen bond O1-H···O16 2.01 Å | 19.01 |
| 5 | H17-O1-B2-O3 -4°; O1-B2-O3-H18 2°; O1-B2-C4-N5 174°; hydrogen bond N5-H···O3 2.26 Å | 43.10 |

CC(=O)Oc1ccc([C@H]2CO2)o1

| conformer | shape | ΔE (kJ/mol) |
| --- | --- | --- |
| 1 | C1-C2-O4-C5 180°; C2-O4-C5-C6 3°; C7-C8-C9-C10 164° | 0.00 |
| 2 | C1-C2-O4-C5 -180°; C2-O4-C5-C6 -2°; C7-C8-C9-C10 165° | 1.73 |
| 3 | C1-C2-O4-C5 179°; C2-O4-C5-C6 -3°; C7-C8-C9-C10 -61° | 3.29 |
| 4 | C1-C2-O4-C5 179°; C2-O4-C5-C6 105°; C7-C8-C9-C10 -59° | 3.86 |
| 5 | C1-C2-O4-C5 -179°; C2-O4-C5-C6 -105°; C7-C8-C9-C10 -63° | 4.42 |

COC/C(O)=C\C(C)=O

| conformer | shape | ΔE (kJ/mol) |
| --- | --- | --- |
| 1 | C1-O2-C3-C4 -179°; O2-C3-C4-O5 1°; C3-C4-O5-H15 0°; C4-C6-C7-C8 179°; hydrogen bond O5-H···O2 1.85 Å | 0.00 |
| 2 | C1-O2-C3-C4 -88°; O2-C3-C4-O5 -16°; C3-C4-O5-H15 2°; C4-C6-C7-C8 -174°; hydrogen bond O5-H···O2 1.90 Å | 3.41 |